Enthalpies of homolysis (computed, isolated molecules, 298.15 K, some bonds left out, ±1.9 kJ/mol)

C=CCNCC=C:

| bond | radicals formed | enthalpy of homolysis (kJ/mol) |
| --- | --- | --- |
| C-H | [CH]=CCNCC=C + [H] (hydrogen atom) | 465.2 |
| C-H | C=[C]CNCC=C + [H] (hydrogen atom) | 452.8 |
| N-H | C=CC[N]CC=C + [H] (hydrogen atom) | 399.5 |
| C-C | [CH]=C (vinyl radical) + [CH2]NCC=C | 389.1 |
| C-H | C=C[CH]NCC=C + [H] (hydrogen atom) | 322.5 |
| C-N | [CH2]C=C (allyl radical) + C=CC[NH] | 286.7 |

NCCCCCCCO:

| bond | radicals formed | enthalpy of homolysis (kJ/mol) |
| --- | --- | --- |
| O-H | NCCCCCCC[O] + [H] (hydrogen atom) | 436.6 |
| N-H | [NH]CCCCCCCO + [H] (hydrogen atom) | 417.7 |
| C-H | NC[CH]CCCCCO + [H] (hydrogen atom) | 416.3 |
| C-H | NCCCCC[CH]CO + [H] (hydrogen atom) | 415.4 |
| C-H | NCC[CH]CCCCO + [H] (hydrogen atom) | 412.8 |
| C-H | NCCCC[CH]CCO + [H] (hydrogen atom) | 410.8 |
| C-H | NCCC[CH]CCCO + [H] (hydrogen atom) | 410.1 |
| C-H | NCCCCCC[CH]O + [H] (hydrogen atom) | 398.7 |
| C-O | [CH2]CCCCCCN + [OH] (hydroxyl radical) | 392.4 |
| C-H | N[CH]CCCCCCO + [H] (hydrogen atom) | 388.2 |
| C-C | [CH2]CCCCN + [CH2]CO | 372.1 |
| C-C | [CH2]CN + [CH2]CCCCO | 371.6 |
| C-C | [CH2]CCCN + [CH2]CCO | 371.4 |
| C-C | [CH2]CCN + [CH2]CCCO | 370.7 |
| C-C | [CH2]CCCCCN + [CH2]O | 361.3 |
| C-N | [NH2] (amino radical) + [CH2]CCCCCCO | 357.1 |
| C-C | [CH2]N + [CH2]CCCCCO | 341.3 |

Clc1coc(Cl)n1:

| bond | radicals formed | enthalpy of homolysis (kJ/mol) |
| --- | --- | --- |
| C-H | Clc1[c]oc(Cl)n1 + [H] (hydrogen atom) | 516.8 |
| C-Cl | [Cl] (chlorine atom) + Clc1n[c]co1 | 418.5 |
| C-Cl | Clc1co[c]n1 + [Cl] (chlorine atom) | 416.7 |

N#CC1CCNCS1:

| bond | radicals formed | enthalpy of homolysis (kJ/mol) |
| --- | --- | --- |
| C-C | [C]#N + [CH]1CCNCS1 | 468.5 |
| C-H | N#CC1[CH]CNCS1 + [H] (hydrogen atom) | 418.0 |
| N-H | N#CC1CC[N]CS1 + [H] (hydrogen atom) | 403.3 |
| C-H | N#CC1C[CH]NCS1 + [H] (hydrogen atom) | 397.1 |
| C-H | N#CC1CCN[CH]S1 + [H] (hydrogen atom) | 380.9 |
| C-H | N#C[C]1CCNCS1 + [H] (hydrogen atom) | 358.7 |

CN(CN)C(=O)CCN:

| bond | radicals formed | enthalpy of homolysis (kJ/mol) |
| --- | --- | --- |
| N-H | CN(CN)C(=O)CC[NH] + [H] (hydrogen atom) | 424.9 |
| N-H | CN(C[NH])C(=O)CCN + [H] (hydrogen atom) | 424.1 |
| C-H | CN(CN)C(=O)[CH]CN + [H] (hydrogen atom) | 402.1 |
| C-H | CN([CH]N)C(=O)CCN + [H] (hydrogen atom) | 388.1 |
| C-H | CN(CN)C(=O)C[CH]N + [H] (hydrogen atom) | 385.4 |
| C-H | [CH2]N(CN)C(=O)CCN + [H] (hydrogen atom) | 382.0 |
| C-N | C[N]CN + NCC[C]=O | 382.0 |
| C-N | [CH3] (methyl radical) + NCCC(=O)[N]CN | 373.2 |
| C-C | CN([C]=O)CN + [CH2]CN | 366.6 |
| C-N | [CH2]CC(=O)N(C)CN + [NH2] (amino radical) | 366.5 |
| C-N | C[N]C(=O)CCN + [CH2]N | 360.2 |
| C-C | [CH2]C(=O)N(C)CN + [CH2]N | 339.2 |
| C-N | [CH2]N(C)C(=O)CCN + [NH2] (amino radical) | 337.4 |

C1CC2CCOC2O1:

| bond | radicals formed | enthalpy of homolysis (kJ/mol) |
| --- | --- | --- |
| C-H | C1C[C]2CCOC2O1 + [H] (hydrogen atom) | 424.4 |
| C-H | C1CC2CCO[C]2O1 + [H] (hydrogen atom) | 411.2 |
| C-H | [CH]1COC2OCCC12 + [H] (hydrogen atom) | 409.7 |
| C-H | [CH]1CC2CCOC2O1 + [H] (hydrogen atom) | 395.3 |

CC(=O)C1CCOCN1:

| bond | radicals formed | enthalpy of homolysis (kJ/mol) |
| --- | --- | --- |
| C-H | CC(=O)C1[CH]COCN1 + [H] (hydrogen atom) | 427.0 |
| N-H | CC(=O)C1CCOC[N]1 + [H] (hydrogen atom) | 413.0 |
| C-H | CC(=O)C1CCO[CH]N1 + [H] (hydrogen atom) | 402.1 |
| C-H | [CH2]C(=O)C1CCOCN1 + [H] (hydrogen atom) | 401.6 |
| C-H | CC(=O)C1C[CH]OCN1 + [H] (hydrogen atom) | 401.3 |
| C-C | [CH3] (methyl radical) + O=[C]C1CCOCN1 | 358.1 |
| C-C | C[C]=O (acetyl radical) + [CH]1CCOCN1 | 331.2 |

OB(O)C=CC1CC1:

| bond | radicals formed | enthalpy of homolysis (kJ/mol) |
| --- | --- | --- |
| B-O | [OH] (hydroxyl radical) + O[B]C=CC1CC1 | 611.1 |
| C-B | O[B]O + [CH]=CC1CC1 | 485.3 |
| O-H | [O]B(O)C=CC1CC1 + [H] (hydrogen atom) | 474.6 |
| C-C | [CH]=CB(O)O + [CH]1CC1 | 453.5 |
| C-H | OB(O)C=CC1[CH]C1 + [H] (hydrogen atom) | 452.0 |
| C-H | OB(O)C=[C]C1CC1 + [H] (hydrogen atom) | 436.9 |
| C-H | OB(O)[C]=CC1CC1 + [H] (hydrogen atom) | 435.9 |
| C-H | OB(O)C=C[C]1CC1 + [H] (hydrogen atom) | 390.7 |